Conformers, computed (gas phase, atoms numbered as in the SMILES, hydrogens last, from a machine-learned potential, ±0.1 kcal/mol)

CC(C)[C@H](N)[C@H]1CS[C@](S)(/C=N\[C@@H]2CNC[C@H]3CCS[C@H]32)C[C@H]1C:

conformer: shape, relative energy (kcal/mol)
- 1: C1-C2-C4-N5 64°; C2-C4-N5-H33 61°; C2-C4-C6-C7 -176°; S8-C9-S10-H38 -79°; S8-C9-C11-N12 47°, 0.00
- 2: C1-C2-C4-N5 67°; C2-C4-N5-H33 172°; C2-C4-C6-C7 93°; S8-C9-S10-H38 63°; S8-C9-C11-N12 49°, 0.03
- 3: C1-C2-C4-N5 61°; C2-C4-N5-H33 -83°; C2-C4-C6-C7 -176°; S8-C9-S10-H38 -88°; S8-C9-C11-N12 47°, 0.09
- 4: C1-C2-C4-N5 -42°; C2-C4-N5-H33 -53°; C2-C4-C6-C7 89°; S8-C9-S10-H38 -79°; S8-C9-C11-N12 47°, 3.13
- 5: C1-C2-C4-N5 -164°; C2-C4-N5-H33 58°; C2-C4-C6-C7 96°; S8-C9-S10-H38 154°; S8-C9-C11-N12 171°, 6.32

CC(C)[C@H](N)c1ccccc1N:

- 1: C1-C2-C4-N5 -178°; C2-C4-N5-H21 62°; C2-C4-C6-C7 -109°; C10-C11-N12-H27 -151°; hydrogen bond N12-H···N5 2.11 Å, 0.00
- 2: C1-C2-C4-N5 -171°; C2-C4-N5-H21 169°; C2-C4-C6-C7 -94°; C10-C11-N12-H27 -25°; hydrogen bond N12-H···N5 2.04 Å, 2.08
- 3: C1-C2-C4-N5 -61°; C2-C4-N5-H21 65°; C2-C4-C6-C7 -84°; C10-C11-N12-H27 31°; hydrogen bond N12-H···N5 2.08 Å, 2.93
- 4: C1-C2-C4-N5 65°; C2-C4-N5-H21 61°; C2-C4-C6-C7 -90°; C10-C11-N12-H27 171°; hydrogen bond N12-H···N5 2.08 Å, 2.98